**Calculated bonds broken and formed (gas phase, 298.15 K, bond dissociation enthalpies in kJ/mol, from a machine-learned potential, ±2 kJ/mol)**

C(=CC1CC1)C1CC1 + Cl → ClC=CC1CC1 + C1CC1: ΔH 36.7 kJ/mol
  broken: C-C in C(=CC1CC1)C1CC1 461.9, Cl-H in Cl 431.1
  formed: C-Cl in ClC=CC1CC1 401.6, C-H in C1CC1 454.7